Tautomeric equilibria, computed (isolated molecules, 298.15 K, ±0.3 to 0.7 kcal/mol)

| tautomer A | tautomer B | ΔH (A to B) (kcal/mol) | ΔG (A to B) (kcal/mol) |
| --- | --- | --- | --- |
| O=C(CC1CC1)Nc1cccc([N+](=O)[O-])c1 | O=[N+]([O-])c1cccc(N=C(O)CC2CC2)c1 | 11.7 | 11.8 |
| O=C(CC1CC1)Nc1cccc([N+](=O)[O-])c1 | O=[N+]([O-])c1cccc(NC(O)=CC2CC2)c1 | 23.0 | 23.0 |
| C#CCOC(=O)NCC(F)(F)F | C#CCOC(O)=NCC(F)(F)F | 17.6 | 17.6 |
| CC(C)CC=CC(=O)CC(N)=O | CC(C)C=CC=C(O)CC(=N)O | 20.9 | 20.6 |
| CC(C)CC=CC(=O)CC(N)=O | CC(C)C=CCC(O)=CC(N)=O | 0.9 | 1.1 |
| CC(C)CC=CC(=O)CC(N)=O | CC(C)C=CCC(=O)CC(=N)O | 15.3 | 15.3 |
| CC(C)CC=CC(=O)CC(N)=O | CC(C)CC=CC(=O)CC(=N)O | 14.0 | 14.3 |
| N#CCNC(=O)NCC=O | N#CCNC(O)=NCC=O | 16.0 | 16.5 |
| N#CCNC(=O)NCC=O | N#CCN=C(O)NCC=O | 15.3 | 15.5 |
| N#CCNC(=O)NCC=O | N#CCN=C(O)NC=CO | 19.4 | 20.5 |
| N#CCNC(=O)NCC=O | N#CCNC(O)=NC=CO | 20.8 | 21.1 |
| COC(=O)C(N)C(=O)OCC(N)=O | COC(=O)C(N)C(=O)OC=C(N)O | 26.4 | 25.7 |
| COC(=O)C(N)C(=O)OCC(N)=O | COC(=O)C(N)=C(O)OCC(=N)O | 24.4 | 25.3 |
| COC(=O)C(N)C(=O)OCC(N)=O | COC(O)=C(N)C(=O)OCC(N)=O | 12.2 | 12.6 |
| COC(=O)C(N)C(=O)OCC(N)=O | COC(O)=C(N)C(=O)OC=C(N)O | 39.8 | 39.9 |
| O=CCC=NCc1ccccc1 | O=CC=CNCc1ccccc1 | -8.8 | -8.0 |
| O=CCC=NCc1ccccc1 | OC=CC=NCc1ccccc1 | -4.2 | -3.2 |
| O=C1OC(S)CC1F | OC1=C(F)CC(S)O1 | 28.0 | 27.2 |
| CCCNC(=O)OCCO | CCCN=C(O)OCCO | 21.0 | 20.5 |
| NCC(=O)NCc1ccncc1 | NC=C(O)NCc1ccncc1 | 21.6 | 22.0 |
| NCC(=O)NCc1ccncc1 | N=CC(O)NCc1ccncc1 | 23.1 | 23.4 |
| NCC(=O)NCc1ccncc1 | NCC(O)=NCc1ccncc1 | 12.7 | 12.8 |
| C#CCCC(=O)N=Cc1ccc(F)cc1 | C#CCC=C(O)N=Cc1ccc(F)cc1 | 12.0 | 12.4 |
| CC(=O)OC=CS | CC(=O)OCC=S | 2.9 | 3.5 |
| CC(=O)OC=CS | C=C(O)OCC=S | 29.5 | 30.2 |
| CC(=O)OC=CS | C=C(O)OC=CS | 25.9 | 26.5 |
| CC(=O)C1CCCC(CO)O1 | C=C(O)C1CCCC(CO)O1 | 11.4 | 11.8 |
| CC(=O)C1CCCC(CO)O1 | CC(O)=C1CCCC(CO)O1 | 8.3 | 8.5 |